Vibrations, computed (gas phase, harmonic):

O=C(N[C@H]1CCC[C@H]2NSC[C@@H]21)c1ccc2cnccc2c1, C17H19N3OS

Harmonic vibrations (cm^-1): 16, 26, 43, 67, 82, 101, 116, 174, 183, 193, 218, 238, 265, 287, 325, 346, 377, 384, 396, 428, 444, 454, 472, 491, 527, 535, 557, 561, 593, 602, 655, 660, 715, 738, 758, 791, 798, 805, 826, 842, 854, 870, 883, 901, 911, 922, 937, 951, 961, 973, 990, 999, 1004, 1047, 1055, 1056, 1082, 1088, 1123, 1130, 1150, 1156, 1164, 1176, 1183, 1186, 1225, 1237, 1250, 1261, 1267, 1280, 1291, 1306, 1324, 1333, 1353, 1364, 1369, 1380, 1384, 1385, 1393, 1413, 1423, 1428, 1435, 1491, 1495, 1500, 1504, 1505, 1527, 1554, 1618, 1626, 1676, 1728, 2986, 3003, 3011, 3023, 3036, 3061, 3076, 3083, 3091, 3097, 3134, 3149, 3170, 3181, 3183, 3198, 3215, 3462, 3640
Zero-point energy: 891.0 kJ/mol
Entropy at 298.15 K (vibrations below 60 cm^-1 counted as 60): 578.1 J/(mol K)
Rotational constants (GHz): 0.586, 0.106, 0.104

O=C(N[C@H]1CCC[C@@H]2NSC[C@H]21)c1ccc2cnccc2c1, C17H19N3OS

Harmonic vibrations (cm^-1): 15, 27, 43, 64, 86, 101, 124, 174, 183, 205, 229, 251, 283, 293, 320, 348, 371, 385, 402, 433, 452, 473, 483, 504, 534, 539, 550, 584, 597, 654, 659, 678, 715, 738, 760, 792, 793, 801, 822, 827, 854, 868, 873, 891, 909, 920, 928, 951, 961, 971, 988, 990, 999, 1020, 1056, 1059, 1063, 1087, 1092, 1134, 1136, 1150, 1151, 1179, 1185, 1211, 1218, 1229, 1259, 1265, 1270, 1283, 1290, 1298, 1319, 1338, 1362, 1366, 1371, 1372, 1383, 1387, 1389, 1410, 1423, 1429, 1435, 1487, 1495, 1496, 1500, 1506, 1527, 1551, 1619, 1627, 1676, 1732, 3002, 3010, 3014, 3026, 3039, 3081, 3085, 3090, 3092, 3095, 3138, 3148, 3168, 3181, 3182, 3198, 3214, 3463, 3646
Zero-point energy: 891.8 kJ/mol
Entropy at 298.15 K (vibrations below 60 cm^-1 counted as 60): 574.2 J/(mol K)
Rotational constants (GHz): 0.475, 0.128, 0.123

O=C(N[C@H]1CCC[C@@H]2NSC[C@@H]21)c1ccc2cnccc2c1, C17H19N3OS

Harmonic vibrations (cm^-1): 16, 27, 39, 61, 69, 93, 126, 164, 183, 198, 214, 232, 262, 300, 325, 349, 358, 376, 394, 416, 449, 468, 480, 494, 534, 544, 559, 595, 635, 654, 660, 670, 700, 742, 761, 785, 792, 799, 818, 826, 854, 869, 880, 892, 911, 918, 934, 944, 951, 973, 990, 999, 1002, 1021, 1033, 1056, 1065, 1072, 1095, 1104, 1131, 1151, 1155, 1173, 1181, 1192, 1220, 1228, 1229, 1269, 1282, 1290, 1300, 1303, 1337, 1346, 1356, 1364, 1366, 1383, 1385, 1390, 1399, 1412, 1423, 1434, 1435, 1479, 1489, 1497, 1501, 1507, 1525, 1547, 1618, 1626, 1676, 1727, 3013, 3019, 3031, 3040, 3048, 3065, 3070, 3074, 3082, 3088, 3125, 3148, 3168, 3180, 3182, 3198, 3214, 3502, 3650
Zero-point energy: 890.9 kJ/mol
Entropy at 298.15 K (vibrations below 60 cm^-1 counted as 60): 580.0 J/(mol K)
Rotational constants (GHz): 0.578, 0.113, 0.108

CSc1nc2ccc(F)cc2[nH]1, C8H7FN2S

Harmonic vibrations (cm^-1): 48, 92, 141, 152, 205, 259, 274, 376, 383, 398, 400, 439, 505, 536, 621, 644, 690, 740, 759, 783, 825, 847, 848, 955, 973, 982, 989, 1006, 1122, 1155, 1198, 1240, 1286, 1322, 1360, 1366, 1418, 1464, 1480, 1488, 1506, 1547, 1646, 1678, 3067, 3168, 3173, 3208, 3218, 3222, 3674
Zero-point energy: 364.1 kJ/mol
Entropy at 298.15 K (vibrations below 60 cm^-1 counted as 60): 421.2 J/(mol K)
Rotational constants (GHz): 2.905, 0.409, 0.359

O=C(C#Cc1cncnc1)[C@H]1CCCCCC[C@H]1OCC(F)(F)F, C17H19F3N2O2

Harmonic vibrations (cm^-1): 12, 17, 20, 29, 41, 61, 74, 79, 96, 122, 130, 164, 170, 199, 220, 245, 255, 263, 292, 321, 336, 364, 375, 388, 402, 426, 444, 472, 490, 510, 538, 539, 551, 590, 636, 639, 653, 691, 700, 719, 733, 761, 797, 816, 842, 857, 865, 906, 918, 933, 964, 988, 991, 1004, 1011, 1018, 1042, 1059, 1066, 1098, 1100, 1122, 1131, 1146, 1155, 1174, 1194, 1200, 1200, 1208, 1211, 1212, 1239, 1256, 1280, 1302, 1315, 1317, 1321, 1335, 1347, 1352, 1372, 1378, 1384, 1396, 1401, 1407, 1415, 1426, 1444, 1451, 1454, 1486, 1492, 1493, 1496, 1500, 1519, 1526, 1587, 1626, 1725, 2270, 3018, 3019, 3031, 3040, 3047, 3049, 3053, 3056, 3061, 3070, 3080, 3083, 3093, 3098, 3115, 3131, 3180, 3186, 3200
Zero-point energy: 902.7 kJ/mol
Entropy at 298.15 K (vibrations below 60 cm^-1 counted as 60): 658.5 J/(mol K)
Rotational constants (GHz): 0.463, 0.094, 0.082

O=C(C#Cc1cncnc1)[C@H]1CCCCCC[C@@H]1OCC(F)(F)F, C17H19F3N2O2

Harmonic vibrations (cm^-1): 11, 14, 23, 26, 33, 50, 74, 83, 107, 117, 138, 159, 181, 199, 215, 226, 251, 261, 281, 325, 331, 334, 352, 368, 402, 408, 440, 478, 488, 506, 540, 542, 551, 560, 603, 636, 651, 680, 704, 733, 748, 786, 804, 837, 844, 874, 890, 902, 918, 933, 961, 992, 997, 1004, 1018, 1027, 1044, 1061, 1067, 1097, 1114, 1133, 1136, 1141, 1157, 1170, 1186, 1195, 1201, 1207, 1211, 1237, 1251, 1254, 1277, 1297, 1306, 1312, 1322, 1336, 1346, 1368, 1371, 1372, 1384, 1391, 1396, 1402, 1407, 1434, 1452, 1454, 1473, 1484, 1490, 1493, 1500, 1509, 1510, 1524, 1587, 1627, 1728, 2269, 3013, 3017, 3021, 3024, 3032, 3039, 3045, 3049, 3059, 3065, 3070, 3072, 3075, 3082, 3084, 3099, 3182, 3186, 3200
Zero-point energy: 901.5 kJ/mol
Entropy at 298.15 K (vibrations below 60 cm^-1 counted as 60): 660.3 J/(mol K)
Rotational constants (GHz): 0.270, 0.122, 0.095